**Electron affinities of radicals (computed, isolated molecules, 298.15 K, ±0.5 kcal/mol)**

| radical | anion | electron affinity (kcal/mol) |
| --- | --- | --- |
| C=CC1CCN([S])CC1 | C=CC1CCN([S-])CC1 | 32.0 |
| CCC1CC1C[O] | CCC1CC1C[O-] | 43.7 |
| [CH2]S(=O)(=O)c1cccc(C=C)c1C(C)=O | C=Cc1cccc(S([CH2-])(=O)=O)c1C(C)=O | 57.1 |
| [CH2]C(=O)c1c(C=C)cccc1S(C)(=O)=O | C=Cc1cccc(S(C)(=O)=O)c1C([CH2-])=O | 59.8 |